**Computed enthalpies of homolysis of CC(C[N+](=O)[O-])C(N)=O (gas phase, 298.15 K, from a machine-learned potential, ±2 kJ/mol)**

| bond | radicals formed | enthalpy of homolysis (kJ/mol) |
| --- | --- | --- |
| C-N | [CH2]C(C)C(N)=O + O=[N+][O-] | 264 |
| C-C | C[CH]C(N)=O + [CH2][N+](=O)[O-] | 353 |
| C-C | C[CH]C[N+](=O)[O-] + N[C]=O | 360 |
| C-C | methyl radical ([CH3]) + NC(=O)[CH]C[N+](=O)[O-] | 361 |
| C-H | C[C](C[N+](=O)[O-])C(N)=O + hydrogen atom ([H]) | 390 |
| C-H | CC([CH][N+](=O)[O-])C(N)=O + hydrogen atom ([H]) | 400 |
| C-N | CC([C]=O)C[N+](=O)[O-] + amino radical ([NH2]) | 421 |
| C-H | [CH2]C(C[N+](=O)[O-])C(N)=O + hydrogen atom ([H]) | 429 |
| N-H | CC(C[N+](=O)[O-])C([NH])=O + hydrogen atom ([H]) | 471 |